Computed bond dissociation enthalpy by substituent (gas phase, 298.15 K, ±2 kJ/mol)

{"substituent": "H", "molecule": "O=C1CC(Cc2ccccc2)CN1", "product": "O=C1CC(Cc2ccccc2)[CH]N1 + [H]", "bond_dissociation_enthalpy_kj_per_mol": 390}
{"substituent": "isopropyl", "molecule": "CC(C)N1CC(Cc2ccccc2)CC1=O", "product": "CC(C)N1[CH]C(Cc2ccccc2)CC1=O + [H]", "bond_dissociation_enthalpy_kj_per_mol": 386}
{"substituent": "aminomethyl", "molecule": "NCN1CC(Cc2ccccc2)CC1=O", "product": "NCN1[CH]C(Cc2ccccc2)CC1=O + [H]", "bond_dissociation_enthalpy_kj_per_mol": 382}
{"substituent": "methylsulfonyl", "molecule": "CS(=O)(=O)N1CC(Cc2ccccc2)CC1=O", "product": "CS(=O)(=O)N1[CH]C(Cc2ccccc2)CC1=O + [H]", "bond_dissociation_enthalpy_kj_per_mol": 398}
{"substituent": "acetoxy", "molecule": "CC(=O)ON1CC(Cc2ccccc2)CC1=O", "product": "CC(=O)ON1[CH]C(Cc2ccccc2)CC1=O + [H]", "bond_dissociation_enthalpy_kj_per_mol": 396}
{"substituent": "amino", "molecule": "NN1CC(Cc2ccccc2)CC1=O", "product": "NN1[CH]C(Cc2ccccc2)CC1=O + [H]", "bond_dissociation_enthalpy_kj_per_mol": 388}
{"substituent": "trifluoromethyl", "molecule": "O=C1CC(Cc2ccccc2)CN1C(F)(F)F", "product": "O=C1CC(Cc2ccccc2)[CH]N1C(F)(F)F + [H]", "bond_dissociation_enthalpy_kj_per_mol": 399}
{"substituent": "vinyl", "molecule": "C=CN1CC(Cc2ccccc2)CC1=O", "product": "C=CN1[CH]C(Cc2ccccc2)CC1=O + [H]", "bond_dissociation_enthalpy_kj_per_mol": 393}
{"substituent": "bromo", "molecule": "O=C1CC(Cc2ccccc2)CN1Br", "product": "O=C1CC(Cc2ccccc2)[CH]N1Br + [H]", "bond_dissociation_enthalpy_kj_per_mol": 395}
{"substituent": "ethyl", "molecule": "CCN1CC(Cc2ccccc2)CC1=O", "product": "CCN1[CH]C(Cc2ccccc2)CC1=O + [H]", "bond_dissociation_enthalpy_kj_per_mol": 386}
{"substituent": "hydroxy", "molecule": "O=C1CC(Cc2ccccc2)CN1O", "product": "O=C1CC(Cc2ccccc2)[CH]N1O + [H]", "bond_dissociation_enthalpy_kj_per_mol": 391}
{"substituent": "methoxy", "molecule": "CON1CC(Cc2ccccc2)CC1=O", "product": "CON1[CH]C(Cc2ccccc2)CC1=O + [H]", "bond_dissociation_enthalpy_kj_per_mol": 394}

{"substituent": "cyclopropyl", "molecule": "NCN1CCC(C2CC2)CC1", "product": "NCN1C[CH]C(C2CC2)CC1 + [H]", "bond_dissociation_enthalpy_kj_per_mol": 420}
{"substituent": "vinyl", "molecule": "C=CC1CCN(CN)CC1", "product": "C=CC1[CH]CN(CN)CC1 + [H]", "bond_dissociation_enthalpy_kj_per_mol": 421}
{"substituent": "bromo", "molecule": "NCN1CCC(Br)CC1", "product": "NCN1C[CH]C(Br)CC1 + [H]", "bond_dissociation_enthalpy_kj_per_mol": 424}
{"substituent": "mercapto", "molecule": "NCN1CCC(S)CC1", "product": "NCN1C[CH]C(S)CC1 + [H]", "bond_dissociation_enthalpy_kj_per_mol": 422}
{"substituent": "methoxycarbonyl", "molecule": "COC(=O)C1CCN(CN)CC1", "product": "COC(=O)C1[CH]CN(CN)CC1 + [H]", "bond_dissociation_enthalpy_kj_per_mol": 422}
{"substituent": "hydroxymethyl", "molecule": "NCN1CCC(CO)CC1", "product": "NCN1C[CH]C(CO)CC1 + [H]", "bond_dissociation_enthalpy_kj_per_mol": 421}
{"substituent": "acetoxy", "molecule": "CC(=O)OC1CCN(CN)CC1", "product": "CC(=O)OC1[CH]CN(CN)CC1 + [H]", "bond_dissociation_enthalpy_kj_per_mol": 417}
{"substituent": "carbamoyl", "molecule": "NCN1CCC(C(N)=O)CC1", "product": "NCN1C[CH]C(C(N)=O)CC1 + [H]", "bond_dissociation_enthalpy_kj_per_mol": 424}
{"substituent": "aminomethyl", "molecule": "NCC1CCN(CN)CC1", "product": "NCC1[CH]CN(CN)CC1 + [H]", "bond_dissociation_enthalpy_kj_per_mol": 419}
{"substituent": "tert-butyl", "molecule": "CC(C)(C)C1CCN(CN)CC1", "product": "CC(C)(C)C1[CH]CN(CN)CC1 + [H]", "bond_dissociation_enthalpy_kj_per_mol": 417}
{"substituent": "formyl", "molecule": "NCN1CCC(C=O)CC1", "product": "NCN1C[CH]C(C=O)CC1 + [H]", "bond_dissociation_enthalpy_kj_per_mol": 422}
{"substituent": "isopropyl", "molecule": "CC(C)C1CCN(CN)CC1", "product": "CC(C)C1[CH]CN(CN)CC1 + [H]", "bond_dissociation_enthalpy_kj_per_mol": 420}